**Geometry and vibrations, calculated (gas phase, Å, at the energy minimum)**

O=C(Oc1cc(CCl)c2ccoc2c1)[C@@H]1C[C@H]2CCN[C@@H]2S1, C16H16ClNO3S

Harmonic vibrations (cm^-1): 10, 19, 34, 47, 63, 70, 98, 121, 134, 166, 184, 222, 242, 259, 261, 295, 328, 339, 354, 363, 456, 468, 495, 521, 560, 563, 599, 620, 625, 640, 656, 691, 729, 735, 752, 778, 791, 800, 810, 824, 855, 876, 879, 902, 906, 912, 922, 932, 944, 973, 981, 1008, 1027, 1040, 1079, 1085, 1098, 1133, 1135, 1150, 1169, 1174, 1180, 1194, 1196, 1205, 1224, 1246, 1252, 1280, 1293, 1297, 1315, 1336, 1341, 1348, 1354, 1366, 1370, 1395, 1416, 1452, 1462, 1487, 1494, 1500, 1518, 1528, 1573, 1651, 1666, 1809, 3014, 3033, 3054, 3057, 3072, 3093, 3108, 3109, 3121, 3128, 3159, 3192, 3228, 3263, 3288, 3488
Zero-point energy: 8.124 eV
Entropy at 298.15 K (vibrations below 60 cm^-1 counted as 60): 600.1 J/(mol K)
Rotational constants (GHz): 0.483, 0.109, 0.096

38
O=C(Oc1cc(CCl)c2ccoc2c1)[C@@H]1C[C@H]2CCN[C@@H]2S1 C16H16ClNO3S
H -2.002 3.065 -1.481
O -0.459 -0.387 1.616
C -1.253 1.625 0.563
S -0.772 -2.686 -0.443
C -2.116 3.672 -0.590
H 1.480 -1.615 -1.716
H 1.560 -2.935 -4.529
H 0.513 -4.461 -1.394
H 2.773 -2.076 0.350
C -1.448 4.942 3.642
H -1.608 4.622 -0.730
C -1.017 2.920 2.958
H 2.157 -3.739 0.347
H -2.195 5.777 1.786
O -0.976 3.723 4.054
C -1.505 3.618 1.855
C -1.622 2.959 0.623
N 0.084 -3.327 -3.064
H -1.333 1.072 -0.363
H 1.488 -4.605 -3.988
O 1.342 0.052 0.321
H -1.486 5.699 4.404
H -0.256 1.062 3.788
C 0.370 -3.405 -1.644
C 2.511 -3.294 -2.554
H 0.453 -2.688 1.651
C -0.630 1.588 2.924
C -1.785 4.947 2.334
H 3.310 -2.649 -2.912
C -0.764 0.970 1.698
C 1.432 -3.571 -3.656
Cl -3.865 4.067 -0.456
C 1.675 -2.659 -1.452
H -0.192 -2.371 -3.268
H 2.955 -4.230 -2.214
C 0.592 -0.734 0.829
C 1.951 -2.715 0.033
C 0.640 -2.233 0.682

O=C(Oc1cc(CCl)c2ccoc2c1)[C@@H]1C[C@H]2CCN[C@H]2S1, C16H16ClNO3S

Harmonic vibrations (cm^-1): 12, 19, 33, 46, 48, 64, 97, 108, 125, 164, 210, 218, 236, 250, 271, 295, 336, 357, 377, 385, 440, 494, 512, 541, 558, 598, 605, 621, 629, 632, 640, 653, 735, 752, 764, 775, 790, 790, 802, 812, 859, 872, 877, 880, 896, 904, 925, 932, 962, 965, 992, 1014, 1021, 1040, 1055, 1079, 1090, 1118, 1126, 1141, 1169, 1177, 1182, 1193, 1209, 1223, 1224, 1234, 1247, 1264, 1291, 1293, 1311, 1318, 1339, 1341, 1349, 1354, 1385, 1394, 1401, 1447, 1462, 1492, 1494, 1500, 1525, 1528, 1573, 1650, 1666, 1814, 2990, 3056, 3066, 3070, 3085, 3093, 3104, 3112, 3115, 3122, 3159, 3197, 3228, 3263, 3288, 3549
Zero-point energy: 8.127 eV
Entropy at 298.15 K (vibrations below 60 cm^-1 counted as 60): 600.6 J/(mol K)
Rotational constants (GHz): 0.559, 0.098, 0.089

38
O=C(Oc1cc(CCl)c2ccoc2c1)[C@@H]1C[C@H]2CCN[C@H]2S1 C16H16ClNO3S
C 1.997 3.428 4.891
C 1.974 1.120 0.993
C -3.524 -2.405 -2.562
N -2.311 -1.638 -4.387
H -4.370 -1.237 -4.221
H -2.121 -2.945 -0.221
H -2.010 -0.902 -5.012
H -3.959 -2.078 -1.618
H -1.953 -3.910 -2.641
C -2.052 -2.855 -2.392
H 1.959 3.981 5.812
H -2.175 -0.538 -0.748
H -0.480 -2.539 -3.934
O 0.783 3.022 4.404
Cl 5.037 3.250 1.177
O -0.308 0.633 0.383
C -1.295 -2.015 -3.441
C -1.246 -1.086 -0.904
O 0.435 -1.465 0.787
H 2.296 0.620 0.090
H -0.956 1.806 2.623
H 4.064 3.268 4.256
C -3.482 -1.277 -3.594
H 4.924 1.260 2.402
C -0.274 -0.711 0.184
C 2.899 1.698 1.846
H -3.359 -0.307 -3.097
C 0.607 1.164 1.290
C 4.360 1.628 1.550
C 2.422 2.337 3.000
C 0.103 1.779 2.417
H -0.502 -3.081 -0.903
H 4.558 1.002 0.686
C 3.022 3.051 4.097
C -1.466 -2.586 -1.016
H -4.123 -3.232 -2.937
C 1.051 2.358 3.249
S -0.524 -0.599 -2.510